A distorted molecule, computed positions (Å) and forces (kcal/mol/Å, ±0.2). Atoms in the order of the SMILES, hydrogens last

C=C(/C=C/C(=O)OC)c1ccc(C(F)(F)F)cc1:

Energy above the relaxed shape: 33.0 kcal/mol

29
positions, forces
C -1.974 -1.976 1.875 20.7 12.8 -31.7
C -1.080 -1.349 1.035 -23.8 -36.2 11.5
C -0.122 -2.161 0.263 -13.6 31.1 18.1
C 0.827 -1.684 -0.522 0.9 36.9 -7.8
C 1.795 -2.507 -1.188 17.1 -49.6 -11.6
O 1.850 -3.727 -1.095 -0.1 22.1 -2.3
O 2.646 -1.794 -1.948 4.9 -15.0 -9.9
C 3.591 -2.639 -2.690 -33.1 22.5 1.1
C -1.129 0.114 0.857 2.4 22.7 -7.3
C -1.900 0.699 -0.180 100.3 89.7 114.6
C -1.808 2.151 -0.238 -78.3 -68.5 -100.6
C -1.044 2.870 0.576 42.0 18.9 65.0
C -1.079 4.332 0.500 0.3 88.2 -54.5
F -2.113 4.943 1.135 23.5 -20.6 7.0
F -1.296 4.748 -0.831 15.5 -17.2 36.2
F 0.090 5.002 0.884 -44.3 -35.9 -6.0
C -0.273 2.288 1.640 -56.4 -13.0 -70.9
C -0.348 0.925 1.728 12.5 -6.4 6.5
H -2.717 -1.332 2.359 5.6 -16.3 2.5
H -1.971 -3.083 1.915 -4.5 21.4 7.0
H -0.144 -3.195 0.369 -5.7 -40.9 9.6
H 0.915 -0.638 -0.732 -0.2 11.8 2.4
H 4.176 -1.956 -3.237 16.7 21.9 -11.3
H 3.073 -3.253 -3.422 -2.4 -8.0 10.7
H 4.196 -3.149 -1.993 10.3 -21.8 12.3
H -2.458 0.066 -0.688 -61.8 -50.0 -67.1
H -2.420 2.575 -1.132 29.3 -4.4 46.0
H 0.307 2.926 2.208 26.4 18.9 30.8
H 0.290 0.507 2.492 -4.4 -15.0 0.0